# Computed molecules in contact (isolated molecules, best geometry found, against the relaxed molecules far apart, machine-learned potential, ±0.1 kcal/mol)

pair,energy gained on contact (kcal/mol)
hydrosulfide ([SH-]) with phenol (Oc1ccccc1),24.4

15
[SH-] and Oc1ccccc1, energy gained on contact 24.4 kcal/mol
S 0.89 3.42 1.84
H 1.90 3.65 0.99
O 1.15 0.37 1.64
C 0.42 -0.13 0.64
C -0.37 0.67 -0.20
C -1.11 0.09 -1.22
C -1.09 -1.29 -1.43
C -0.30 -2.08 -0.60
C 0.44 -1.51 0.42
H 1.06 1.37 1.70
H -0.38 1.74 -0.03
H -1.72 0.72 -1.86
H -1.67 -1.74 -2.23
H -0.27 -3.16 -0.75
H 1.05 -2.12 1.08